**Acidities, computed (isolated molecules, 298.15 K, machine-learned potential, ±0.5 kcal/mol)**

**C=CC1CCC(CO)C1**

| ion formed | atom | deprotonation enthalpy (kcal/mol) |
| --- | --- | --- |
| C=CC1CCC(C[O-])C1 | O | 371.6 |

**Nc1noc(F)c1N**

| ion formed | atom | deprotonation enthalpy (kcal/mol) |
| --- | --- | --- |
| [NH-]c1noc(F)c1N | N | 354.7 |
| [NH-]c1c(N)noc1F | N | 362.6 |

**CC1COCCC1C#N**

| ion formed | atom | deprotonation enthalpy (kcal/mol) |
| --- | --- | --- |
| CC1COCC[C-]1C#N | C | 369.8 |

**CN1COCC(N)C1**

| ion formed | atom | deprotonation enthalpy (kcal/mol) |
| --- | --- | --- |
| CN1COCC([NH-])C1 | N | 387.6 |

**C=C(C)C=CO**

| ion formed | atom | deprotonation enthalpy (kcal/mol) |
| --- | --- | --- |
| C=C(C)C=C[O-] | O | 347.7 |